Calculated positions (Å), relaxed molecules. Atoms in no particular order

atom x y z
H1 2.396 -2.390 0.394
C2 1.987 -1.404 0.219
H3 2.945 1.798 -0.287
N4 -4.074 1.218 -0.174
N5 -3.637 -0.084 -0.182
C6 0.609 -1.252 0.137
H7 0.512 2.087 -0.420
N8 4.237 -0.497 0.094
C9 -2.312 -0.599 0.000
H10 4.540 -1.307 0.609
H11 4.752 0.321 0.372
H12 -4.367 -0.713 0.116
H13 -0.041 -2.103 0.254
C14 2.850 -0.320 0.074
H15 -1.599 1.217 -0.415
C16 2.297 0.940 -0.162
O17 -2.246 -1.773 0.283
N18 -1.314 0.271 -0.206
C19 0.070 0.011 -0.094
C20 0.924 1.102 -0.241
O21 -3.262 2.109 -0.382
O22 -5.264 1.367 0.012

Bonds of each atom but hydrogen, with their lengths:
C2: H1 1.082, C6 1.389, C14 1.393
N4: N5 1.373, O21 1.223, O22 1.214
N5: N4 1.373, C9 1.433, H12 1.009
C6: C2 1.389, H13 1.077, C19 1.392
N8: H10 1.007, H11 1.006, C14 1.398
C9: N5 1.433, O17 1.209, N18 1.340
C14: C2 1.393, N8 1.398, C16 1.396
C16: H3 1.082, C14 1.396, C20 1.385
O17: C9 1.209
N18: C9 1.340, H15 1.010, C19 1.413
C19: C6 1.392, N18 1.413, C20 1.393
C20: H7 1.083, C16 1.385, C19 1.393
O21: N4 1.223
O22: N4 1.214

Double bonds: N4=O22, C9=O17
Aromatic bonds: C2:C6, C2:C14, C6:C19, C14:C16, C16:C20, C19:C20

SMILES: Nc1ccc(NC(=O)N[N+](=O)[O-])cc1

Atoms in the order of the SMILES: N8, C14, C16, C20, C19, N18, C9, O17, N5, N4, O22, O21, C6, C2

---

atom x y z
H1 1.809 -1.977 0.721
F2 -3.306 3.059 -0.793
C3 1.091 -1.484 0.065
H4 -3.267 0.794 -2.023
C5 -2.586 1.998 -0.396
H6 -0.037 -1.262 1.921
C7 2.512 2.138 0.194
C8 -1.097 -0.191 0.419
C9 -1.894 -0.259 -0.726
H10 -1.955 -1.179 -1.293
O11 -1.810 -3.179 1.183
C12 2.144 0.748 0.632
O13 2.183 0.402 1.793
C14 -0.908 -2.678 0.582
C15 0.692 -2.446 -1.049
C16 -1.080 0.995 1.154
H17 1.604 2.653 -0.123
H18 1.501 -3.098 -1.367
O19 -0.347 -3.271 -0.507
H20 -0.478 1.055 2.051
H21 2.970 2.681 1.015
C22 1.702 -0.202 -0.462
C23 -2.642 0.836 -1.143
H24 2.583 -0.424 -1.073
H25 1.005 0.326 -1.118
H26 3.184 2.109 -0.664
H27 -1.824 3.018 1.319
C28 -1.823 2.099 0.753
C29 -0.226 -1.344 0.854
H30 0.299 -1.916 -1.919

Bonds of each atom but hydrogen, with their lengths:
F2: C5 1.342
C3: H1 1.090, C15 1.525, C22 1.515, C29 1.542
C5: F2 1.342, C23 1.383, C28 1.383
C7: C12 1.503, H17 1.091, H21 1.086, H26 1.090
C8: C9 1.397, C16 1.395, C29 1.509
C9: C8 1.397, H10 1.082, C23 1.390
O11: C14 1.194
C12: C7 1.503, O13 1.212, C22 1.515
O13: C12 1.212
C14: O11 1.194, O19 1.361, C29 1.523
C15: C3 1.525, H18 1.087, O19 1.433, H30 1.092
C16: C8 1.395, H20 1.082, C28 1.390
O19: C14 1.361, C15 1.433
C22: C3 1.515, C12 1.515, H24 1.095, H25 1.093
C23: H4 1.080, C5 1.383, C9 1.390
C28: C5 1.383, C16 1.390, H27 1.079
C29: C3 1.542, H6 1.087, C8 1.509, C14 1.523

Double bonds: O11=C14, C12=O13
Aromatic bonds: C5:C23, C5:C28, C8:C9, C8:C16, C9:C23, C16:C28

SMILES: CC(=O)C[C@@H]1COC(=O)[C@@H]1c1ccc(F)cc1

Atoms in the order of the SMILES: C7, C12, O13, C22, C3, C15, O19, C14, O11, C29, C8, C16, C28, C5, F2, C23, C9

---

atom x y z
C1 -4.181 -2.058 0.835
H2 -4.757 -3.549 -0.635
C3 2.991 0.885 0.627
C4 3.105 2.127 0.030
C5 0.865 2.018 -0.780
H6 2.193 3.681 -1.122
H7 0.029 2.435 -1.321
H8 3.829 0.470 1.165
N9 -1.491 0.575 -1.049
C10 -0.721 -1.298 0.380
C11 -4.005 -2.918 -0.196
C12 0.715 0.758 -0.190
H13 -0.471 -1.167 1.433
H14 1.697 -0.766 0.979
O15 4.455 3.944 -0.398
O16 -3.016 -1.420 1.132
C17 2.059 2.710 -0.674
C18 -0.583 0.040 -0.333
C19 1.786 0.204 0.513
N20 4.376 2.854 0.147
H21 0.010 -1.994 -0.036
H22 -2.322 -0.015 -1.071
C23 -2.626 -2.809 -0.569
C24 -2.073 -1.894 0.267
H25 -5.027 -1.795 1.442
H26 -2.114 -3.340 -1.352
O27 5.275 2.323 0.782

Bonds of each atom but hydrogen, with their lengths:
C1: C11 1.354, O16 1.361, H25 1.074
C3: C4 1.383, H8 1.079, C19 1.389
C4: C3 1.383, C17 1.389, N20 1.469
C5: H7 1.080, C12 1.399, C17 1.384
N9: C18 1.274, H22 1.019
C10: H13 1.090, C18 1.522, H21 1.092, C24 1.482
C11: C1 1.354, H2 1.075, C23 1.433
C12: C5 1.399, C18 1.490, C19 1.396
O15: N20 1.221
O16: C1 1.361, C24 1.365
C17: C4 1.389, C5 1.384, H6 1.078
C18: N9 1.274, C10 1.522, C12 1.490
C19: C3 1.389, C12 1.396, H14 1.080
N20: C4 1.469, O15 1.221, O27 1.222
C23: C11 1.433, C24 1.357, H26 1.076
C24: C10 1.482, O16 1.365, C23 1.357
O27: N20 1.222

Double bonds: N9=C18, O15=N20
Aromatic bonds: C1:C11, C1:O16, C3:C4, C3:C19, C4:C17, C5:C12, C5:C17, C11:C23, C12:C19, O16:C24, C23:C24

SMILES: N=C(Cc1ccco1)c1ccc([N+](=O)[O-])cc1

Atoms in the order of the SMILES: N9, C18, C10, C24, C23, C11, C1, O16, C12, C5, C17, C4, N20, O15, O27, C3, C19